**Computed bond dissociation enthalpies (gas phase, 298.15 K, from a machine-learned potential, ±2 kJ/mol)**

COCSCC1CC1

bond: radicals formed | bond dissociation enthalpy (kJ/mol)
C-O: [CH3] + [O]CSCC1CC1 | 347
C-O: C[O] + [CH2]SCC1CC1 | 335
C-S: [CH2]OC + [S]CC1CC1 | 303
C-S: COC[S] + [CH2]C1CC1 | 302
C-C: [CH2]SCOC + [CH]1CC1 | 388
C-H: [CH2]OCSCC1CC1 + [H] | 405
C-H: CO[CH]SCC1CC1 + [H] | 393
C-H: COCS[CH]C1CC1 + [H] | 389
C-H: COCSC[C]1CC1 + [H] | 449
C-H: COCSCC1[CH]C1 + [H] | 455

COCSCN

C-O: [CH3] + NCSC[O] | 338
C-O: C[O] + [CH2]SCN | 328
C-S: [CH2]OC + NC[S] | 298
C-S: COC[S] + [CH2]N | 284
C-N: [CH2]SCOC + [NH2] | 334
C-H: [CH2]OCSCN + [H] | 402
C-H: CO[CH]SCN + [H] | 384
C-H: COCS[CH]N + [H] | 375
N-H: COCSC[NH] + [H] | 419

COCSCN(C)C

C-O: [CH3] + CN(C)CSC[O] | 343
C-O: C[O] + [CH2]SCN(C)C | 332
C-S: [CH2]OC + CN(C)C[S] | 297
C-S: COC[S] + [CH2]N(C)C | 282
C-N: [CH2]SCOC + C[N]C | 310
C-N: C[N]CSCOC + [CH3] | 332
C-H: [CH2]OCSCN(C)C + [H] | 405
C-H: CO[CH]SCN(C)C + [H] | 396
C-H: COCS[CH]N(C)C + [H] | 375
C-H: [CH2]N(C)CSCOC + [H] | 394

COCSCOC(C)=O

C-O: [CH3] + CC(=O)OCSC[O] | 347
C-O: C[O] + [CH2]SCOC(C)=O | 333
C-S: [CH2]OC + CC(=O)OC[S] | 297
C-S: COC[S] + [CH2]OC(C)=O | 303
C-O: [CH2]SCOC + CC([O])=O | 338
C-O: COCSC[O] + C[C]=O | 405
C-C: COCSCO[C]=O + [CH3] | 394
C-H: [CH2]OCSCOC(C)=O + [H] | 406
C-H: CO[CH]SCOC(C)=O + [H] | 387
C-H: COCS[CH]OC(C)=O + [H] | 398
C-H: [CH2]C(=O)OCSCOC + [H] | 412

COc1ccc(CSCCN)cc1

C-O: [CH3] + NCCSCc1ccc([O])cc1 | 269
C-O: C[O] + NCCSCc1cc[c]cc1 | 427
C-C: COc1cc[c]cc1 + [CH2]SCCN | 408
C-S: [CH2]c1ccc(OC)cc1 + NCC[S] | 261
C-S: COc1ccc(C[S])cc1 + [CH2]CN | 320
C-C: [CH2]SCc1ccc(OC)cc1 + [CH2]N | 320
C-N: [CH2]CSCc1ccc(OC)cc1 + [NH2] | 357
C-H: [CH2]Oc1ccc(CSCCN)cc1 + [H] | 408
C-H: COc1[c]cc(CSCCN)cc1 + [H] | 475
C-H: COc1c[c]c(CSCCN)cc1 + [H] | 471
C-H: COc1ccc([CH]SCCN)cc1 + [H] | 352
C-H: COc1ccc(CS[CH]CN)cc1 + [H] | 394
C-H: COc1ccc(CSC[CH]N)cc1 + [H] | 377
N-H: COc1ccc(CSCC[NH])cc1 + [H] | 420

COc1ccc(CSCCO)cc1

C-O: [CH3] + [O]c1ccc(CSCCO)cc1 | 270
C-O: C[O] + OCCSCc1cc[c]cc1 | 427
C-C: COc1cc[c]cc1 + [CH2]SCCO | 409
C-S: [CH2]c1ccc(OC)cc1 + OCC[S] | 263
C-S: COc1ccc(C[S])cc1 + [CH2]CO | 323
C-C: [CH2]SCc1ccc(OC)cc1 + [CH2]O | 342
C-O: [CH2]CSCc1ccc(OC)cc1 + [OH] | 397
C-H: [CH2]Oc1ccc(CSCCO)cc1 + [H] | 409
C-H: COc1[c]cc(CSCCO)cc1 + [H] | 471
C-H: COc1c[c]c(CSCCO)cc1 + [H] | 472
C-H: COc1ccc([CH]SCCO)cc1 + [H] | 353
C-H: COc1ccc(CS[CH]CO)cc1 + [H] | 397
C-H: COc1ccc(CSC[CH]O)cc1 + [H] | 390
O-H: COc1ccc(CSCC[O])cc1 + [H] | 451